Bond lengths and angles, computed (gas phase, atoms numbered as in the SMILES, hydrogens last)

N#Cc1cccc(NCF)c1

| bond | length (Å) |
| --- | --- |
| N1#C2 | 1.158 |
| C2-C3 | 1.435 |
| C3:C4 | 1.396 |
| C4:C5 | 1.386 |
| C5:C6 | 1.390 |
| C6:C7 | 1.397 |
| C7-N8 | 1.395 |
| N8-C9 | 1.402 |
| C9-F10 | 1.401 |
| C7:C11 | 1.395 |
| C11:C3 | 1.392 |
| C4-H12 | 1.079 |
| C5-H13 | 1.080 |
| C6-H14 | 1.080 |
| N8-H15 | 1.005 |
| C9-H16 | 1.086 |
| C9-H17 | 1.087 |
| C11-H18 | 1.081 |

| angle | value (degrees) |
| --- | --- |
| N1-C2-C3 | 179.9 |
| C2-C3-C4 | 119.9 |
| C2-C3-C11 | 119.1 |
| C4-C3-C11 | 121.0 |
| C3-C4-C5 | 118.5 |
| C4-C5-C6 | 121.1 |
| C5-C6-C7 | 120.2 |
| C6-C7-N8 | 122.3 |
| C6-C7-C11 | 119.1 |
| N8-C7-C11 | 118.6 |
| C7-N8-C9 | 122.3 |
| N8-C9-F10 | 113.0 |
| C7-C11-C3 | 120.1 |

N#Cc1cccc(NC[N+](=O)[O-])c1

| bond | length (Å) |
| --- | --- |
| N1#C2 | 1.158 |
| C2-C3 | 1.435 |
| C3:C4 | 1.396 |
| C4:C5 | 1.385 |
| C5:C6 | 1.391 |
| C6:C7 | 1.395 |
| C7-N8 | 1.400 |
| N8-C9 | 1.401 |
| C9-N10 | 1.537 |
| N10=O11 | 1.219 |
| N10-O12 | 1.216 |
| C7:C13 | 1.395 |
| C13:C3 | 1.390 |
| C4-H14 | 1.079 |
| C5-H15 | 1.080 |
| C6-H16 | 1.080 |
| N8-H17 | 1.006 |
| C9-H18 | 1.086 |
| C9-H19 | 1.084 |
| C13-H20 | 1.081 |

| angle | value (degrees) |
| --- | --- |
| N1-C2-C3 | 179.9 |
| C2-C3-C4 | 119.9 |
| C2-C3-C13 | 119.1 |
| C4-C3-C13 | 121.0 |
| C3-C4-C5 | 118.6 |
| C4-C5-C6 | 121.1 |
| C5-C6-C7 | 120.2 |
| C6-C7-N8 | 122.4 |
| C6-C7-C13 | 119.2 |
| N8-C7-C13 | 118.3 |
| C7-N8-C9 | 120.6 |
| N8-C9-N10 | 113.7 |
| C9-N10-O11 | 116.2 |
| C9-N10-O12 | 117.4 |

NC(=O)CNc1cccc(Br)c1

| bond | length (Å) |
| --- | --- |
| N1-C2 | 1.351 |
| C2=O3 | 1.216 |
| C2-C4 | 1.525 |
| C4-N5 | 1.448 |
| N5-C6 | 1.397 |
| C6:C7 | 1.396 |
| C7:C8 | 1.391 |
| C8:C9 | 1.388 |
| C9:C10 | 1.389 |
| C10-Br11 | 1.890 |
| C10:C12 | 1.383 |
| C12:C6 | 1.400 |
| N1-H13 | 1.003 |
| N1-H14 | 1.003 |
| C4-H15 | 1.092 |
| C4-H16 | 1.089 |
| N5-H17 | 1.005 |
| C7-H18 | 1.080 |
| C8-H19 | 1.081 |
| C9-H20 | 1.079 |
| C12-H21 | 1.082 |

| angle | value (degrees) |
| --- | --- |
| N1-C2-O3 | 124.3 |
| N1-C2-C4 | 115.0 |
| O3-C2-C4 | 120.7 |
| C2-C4-N5 | 114.2 |
| C4-N5-C6 | 119.3 |
| N5-C6-C7 | 121.8 |
| N5-C6-C12 | 118.8 |
| C7-C6-C12 | 119.3 |
| C6-C7-C8 | 119.8 |
| C7-C8-C9 | 121.5 |
| C8-C9-C10 | 117.9 |
| C9-C10-Br11 | 119.2 |
| C9-C10-C12 | 122.1 |
| Br11-C10-C12 | 118.7 |